**Electron affinities of radicals, computed (isolated molecules, 298.15 K, from a machine-learned potential, ±0.5 kcal/mol)**

{"radical": "[NH]Cc1nccc(C2CC2)n1", "anion": "[NH-]Cc1nccc(C2CC2)n1", "electron_affinity_kcal_per_mol": 23.0}
{"radical": "[NH]Cc1ccnc(N)n1", "anion": "[NH-]Cc1ccnc(N)n1", "electron_affinity_kcal_per_mol": 27.6}
{"radical": "[NH]Cc1nccc(C(N)=O)n1", "anion": "[NH-]Cc1nccc(C(N)=O)n1", "electron_affinity_kcal_per_mol": 31.0}
{"radical": "[NH]Cc1ccnc(CN)n1", "anion": "[NH-]Cc1ccnc(CN)n1", "electron_affinity_kcal_per_mol": 32.5}
{"radical": "[NH]Cc1ccnc(F)n1", "anion": "[NH-]Cc1ccnc(F)n1", "electron_affinity_kcal_per_mol": 35.3}
{"radical": "[NH]Cc1ccnc(C=O)n1", "anion": "[NH-]Cc1ccnc(C=O)n1", "electron_affinity_kcal_per_mol": 36.5}
{"radical": "[NH]c1nccc(CN)n1", "anion": "[NH-]c1nccc(CN)n1", "electron_affinity_kcal_per_mol": 58.8}
{"radical": "[NH]C(=O)c1nccc(Cc2ccccc2)n1", "anion": "[NH-]C(=O)c1nccc(Cc2ccccc2)n1", "electron_affinity_kcal_per_mol": 70.7}
{"radical": "[NH]C(=O)c1nccc(C=O)n1", "anion": "[NH-]C(=O)c1nccc(C=O)n1", "electron_affinity_kcal_per_mol": 73.2}
{"radical": "[NH]C(=O)c1ccnc(CN)n1", "anion": "[NH-]C(=O)c1ccnc(CN)n1", "electron_affinity_kcal_per_mol": 77.4}
{"radical": "[NH]C(=O)c1nccc([N+](=O)[O-])n1", "anion": "[NH-]C(=O)c1nccc([N+](=O)[O-])n1", "electron_affinity_kcal_per_mol": 77.5}
{"radical": "NCc1nccc(C([O])=O)n1", "anion": "NCc1nccc(C(=O)[O-])n1", "electron_affinity_kcal_per_mol": 91.4}